Reaction enthalpies from bond strengths, computed (gas phase, 298.15 K, bond dissociation enthalpies in kcal/mol, machine-learned potential, ±0.5 kcal/mol):

CC(C)C1CC(C(N)=O)CCC1N(C)C + ammonia, N → CC(C)C1CC(N)CCC1N(C)C + formamide, NC=O; broken C-C in CC(C)C1CC(C(N)=O)CCC1N(C)C 85.6, N-H in ammonia, N 107.2; formed C-N in CC(C)C1CC(N)CCC1N(C)C 86.6, C-H in formamide, NC=O 93.8; ΔH 192.8 - 180.4 = 12.4 kcal/mol

CP(C)C(Cl)CO + chloromethane, CCl → methanol, CO + CP(C)C(Cl)CCl; broken O-C in CP(C)C(Cl)CO 95.0, C-Cl in chloromethane, CCl 83.6; formed O-C in methanol, CO 91.8, C-Cl in CP(C)C(Cl)CCl 82.7; ΔH 178.6 - 174.5 = 4.1 kcal/mol

NCOC(=O)C(O)C(N)=O + ammonia, N → NCOC(=O)C(N)O + formamide, NC=O; broken C-C in NCOC(=O)C(O)C(N)=O 73.0, N-H in ammonia, N 107.2; formed C-N in NCOC(=O)C(N)O 75.8, C-H in formamide, NC=O 93.8; ΔH 180.2 - 169.6 = 10.6 kcal/mol

CC(=O)CC=CP + hydrogen bromide, Br → CC(=O)CBr + C=CP; broken C-C in CC(=O)CC=CP 93.1, Br-H in hydrogen bromide, Br 87.2; formed C-Br in CC(=O)CBr 62.5, C-H in C=CP 109.0; ΔH 180.3 - 171.5 = 8.8 kcal/mol

COC(=O)CC=CCN(C)C + methane, C → CC(=O)CC=CCN(C)C + methanol, CO; broken C-O in COC(=O)CC=CCN(C)C 100.1, C-H in methane, C 104.7; formed C-C in CC(=O)CC=CCN(C)C 84.2, O-H in methanol, CO 104.7; ΔH 204.8 - 188.9 = 15.9 kcal/mol